Conformers of O/N=C/c1cc(SC2CCCCCC2)ccn1 (calculated, isolated molecules, atoms numbered as in the SMILES, hydrogens last, machine-learned potential, ±0.1 kcal/mol)

conformer: shape | ΔE (kcal/mol)
1: H18-O1-N2-C3 180°; N2-C3-C4-C5 0°; C5-C6-S7-C8 -7°; C6-S7-C8-C9 -71° | 0.00
2: H18-O1-N2-C3 -180°; N2-C3-C4-C5 1°; C5-C6-S7-C8 170°; C6-S7-C8-C9 -69° | 0.58
3: H18-O1-N2-C3 -179°; N2-C3-C4-C5 -2°; C5-C6-S7-C8 85°; C6-S7-C8-C9 57° | 2.80
4: H18-O1-N2-C3 -179°; N2-C3-C4-C5 -1°; C5-C6-S7-C8 92°; C6-S7-C8-C9 74° | 2.80
5: H18-O1-N2-C3 180°; N2-C3-C4-C5 -5°; C5-C6-S7-C8 85°; C6-S7-C8-C9 56° | 2.81